## Proton affinities, calculated (isolated molecules, 298.15 K, ±0.5 kcal/mol)

### Oc1ncccn1

ion formed: atom, proton affinity (kcal/mol)
- Oc1nccc[nH+]1: N, 214.5
- [OH2+]c1ncccn1: O, 175.0

### Sc1nccc(-c2cccs2)n1

- Sc1nc(-c2cccs2)cc[nH+]1: N, 222.6
- Sc1nccc(-c2cccs2)[nH+]1: N, 218.7
- [SH2+]c1nccc(-c2cccs2)n1: S, 188.2